**Calculated electron affinities of radicals (gas phase, 298.15 K, ±0.5 kcal/mol)**

radical	anion	electron affinity (kcal/mol)
[O]CCc1nc[nH]n1	[O-]CCc1nc[nH]n1	43.0
[O]CCc1nc(O)ns1	[O-]CCc1nc(O)ns1	67.8
[O]c1nsc(CCO)n1	[O-]c1nsc(CCO)n1	72.2
OCCC1=N[N]C=N1	OCCc1nc[n-]n1	83.2